**Computed enthalpies of isomers (isolated molecules, 298.15 K)**

**C11H18N2O2 (±0.03 eV)**

isomer,enthalpy above the lowest of these (eV)
C#C[C@@H]1C[C@@H]2[C@@H](NO)NC[C@H](CC)[C@@H]2O1,3.602
CCO[C@@]1(Oc2cc[nH]c2)CCCNC1,1.018
OCC[C@@H]1CC[C@H](CO)Cc2[nH]cnc21,0.000

**C14H25BrOS (±0.012 eV)**

isomer,enthalpy above the lowest of these (eV)
CC[C@@H]1C[C@H](CBr)S[C@@H]2CC[C@@H](O)C[C@@H]2[C@@H]1C,0.223
CC[C@@H]1C[C@@H](CBr)S[C@H]2CC[C@H](O)C[C@@H]2[C@H]1C,0.086
CC[C@@H]1C[C@@H](CBr)S[C@@H]2CC[C@H](O)C[C@H]2[C@H]1C,0.068
CC[C@@H]1C[C@@H](CBr)S[C@@H]2CC[C@@H](O)C[C@H]2[C@@H]1C,0.000

**C14H24F3NO4S (±0.014 eV)**

isomer,enthalpy above the lowest of these (eV)
CN[C@@]1(S(=O)(=O)CC(C)C)CC[C@@H]2CCO[C@@]2(OC(F)(F)F)C1,0.201
CN[C@@]1(S(=O)(=O)CC(C)C)CC[C@H]2CCO[C@]2(OC(F)(F)F)C1,0.113
CN[C@@]1(S(=O)(=O)CC(C)C)CC[C@@H]2CCO[C@]2(OC(F)(F)F)C1,0.103
CN[C@@]1(S(=O)(=O)CC(C)C)CC[C@H]2CCO[C@@]2(OC(F)(F)F)C1,0.000

**C14H12F3N (±0.012 eV)**

isomer,enthalpy above the lowest of these (eV)
N#CC/C=C(/c1ccc(C(F)(F)F)cc1)C1CC1,0.011
N#CC/C=C(\c1ccc(C(F)(F)F)cc1)C1CC1,0.000

**C9H14 (±0.008 eV)**

isomer,enthalpy above the lowest of these (eV)
C=CC[C@@H]1CC[C@@H]1C=C,0.069
C=CC[C@@H]1CC[C@H]1C=C,0.000

**C9H11N5O4S (±0.04 eV)**

isomer,enthalpy above the lowest of these (eV)
O=[N+]([O-])[C@@]1([C@@H](O)c2ccnnn2)O[C@@H]2SCNC[C@@H]21,3.973
CC(=O)Nc1c(N)nnc(NO)c1C#CS(C)(=O)=O,2.014
COc1ccc(NS(=O)(=O)c2nnon2)c(CN)c1,1.765
NS(=O)(=O)c1ccoc1CCc1nnc(/C=N\O)[nH]1,0.336
NCCOc1ccncc1S(=O)(=O)Nc1nnco1,0.000

**C11H14N2O (±0.03 eV)**

isomer,enthalpy above the lowest of these (eV)
O=C(Cc1ccnnc1)C1CCCC1,1.034
c1cnc2c(c1)[C@@H]1NCCCO[C@H]1C2,0.500
C=C[C@@H]1CNc2nc(OCC)ccc21,0.432
O=C(c1cccnc1)[C@@H]1CCCNC1,0.145
c1ncc2c(n1)C[C@@H]1CCO[C@H]1CC2,0.000

**C15H17N3S (±0.013 eV)**

isomer,enthalpy above the lowest of these (eV)
C(=N/c1cccc2ncncc12)/[C@@H]1CCCCCS1,0.109
C(=N\c1cccc2ncncc12)/[C@@H]1CCCCCS1,0.000